A relaxed molecule, computed positions (Å). Atoms in the order of the SMILES, hydrogens last

19
C5H10ClNO2
C -1.045 0.191 1.947
C 0.282 0.394 1.245
C 0.920 1.703 1.642
Cl 2.557 1.867 0.961
O 0.075 0.466 -0.176
C 0.034 -0.708 -0.830
O 0.144 -1.782 -0.299
C -0.175 -0.484 -2.314
N -0.219 -1.683 -3.117
H -0.900 0.142 3.025
H -1.494 -0.743 1.619
H -1.725 1.012 1.721
H 0.957 -0.434 1.453
H 0.333 2.542 1.281
H 1.015 1.760 2.723
H 0.621 0.173 -2.665
H -1.102 0.078 -2.430
H -0.932 -2.306 -2.762
H 0.652 -2.188 -3.022

SMILES: C[C@H](CCl)OC(=O)CN